**Bond dissociation enthalpy by substituent (calculated, gas phase, 298.15 K, from a machine-learned potential, ±0.5 kcal/mol)**

{"substituent": "phenyl", "molecule": "O=Cc1cccc(CCc2ccccc2)c1", "product": "[CH2]c1cccc(C=O)c1 + [CH2]c1ccccc1", "bond_dissociation_enthalpy_kcal_per_mol": 66.9}
{"substituent": "hydroxy", "molecule": "O=Cc1cccc(CCO)c1", "product": "[CH2]c1cccc(C=O)c1 + [CH2]O", "bond_dissociation_enthalpy_kcal_per_mol": 75.6}
{"substituent": "methyl", "molecule": "CCCc1cccc(C=O)c1", "product": "[CH2]C + [CH2]c1cccc(C=O)c1", "bond_dissociation_enthalpy_kcal_per_mol": 77.2}
{"substituent": "isopropyl", "molecule": "CC(C)CCc1cccc(C=O)c1", "product": "[CH2]C(C)C + [CH2]c1cccc(C=O)c1", "bond_dissociation_enthalpy_kcal_per_mol": 77.7}
{"substituent": "bromo", "molecule": "O=Cc1cccc(CCBr)c1", "product": "[CH2]c1cccc(C=O)c1 + [CH2]Br", "bond_dissociation_enthalpy_kcal_per_mol": 77.9}
{"substituent": "acetoxy", "molecule": "CC(=O)OCCc1cccc(C=O)c1", "product": "[CH2]OC(C)=O + [CH2]c1cccc(C=O)c1", "bond_dissociation_enthalpy_kcal_per_mol": 78.0}
{"substituent": "benzyl", "molecule": "O=Cc1cccc(CCCc2ccccc2)c1", "product": "[CH2]c1cccc(C=O)c1 + [CH2]Cc1ccccc1", "bond_dissociation_enthalpy_kcal_per_mol": 79.2}
{"substituent": "fluoro", "molecule": "O=Cc1cccc(CCF)c1", "product": "[CH2]c1cccc(C=O)c1 + [CH2]F", "bond_dissociation_enthalpy_kcal_per_mol": 80.0}

{"substituent": "4-cyanophenyl", "molecule": "N#Cc1ccc(CCCO)cc1", "product": "[CH2]c1ccc(C#N)cc1 + [CH2]CO", "bond_dissociation_enthalpy_kcal_per_mol": 77.9}
{"substituent": "4-pyridyl", "molecule": "OCCCc1ccncc1", "product": "[CH2]CO + [CH2]c1ccncc1", "bond_dissociation_enthalpy_kcal_per_mol": 79.3}
{"substituent": "dimethylamino", "molecule": "CN(C)CCCO", "product": "[CH2]N(C)C + [CH2]CO", "bond_dissociation_enthalpy_kcal_per_mol": 84.5}
{"substituent": "cyano", "molecule": "N#CCCCO", "product": "[CH2]C#N + [CH2]CO", "bond_dissociation_enthalpy_kcal_per_mol": 84.5}
{"substituent": "hydroxy", "molecule": "OCCCO", "product": "[CH2]O + [CH2]CO", "bond_dissociation_enthalpy_kcal_per_mol": 88.2}
{"substituent": "isopropyl", "molecule": "CC(C)CCCO", "product": "[CH2]C(C)C + [CH2]CO", "bond_dissociation_enthalpy_kcal_per_mol": 88.8}
{"substituent": "allyl", "molecule": "C=CCCCCO", "product": "[CH2]CC=C + [CH2]CO", "bond_dissociation_enthalpy_kcal_per_mol": 89.4}
{"substituent": "2-oxopropyl", "molecule": "CC(=O)CCCCO", "product": "[CH2]CC(C)=O + [CH2]CO", "bond_dissociation_enthalpy_kcal_per_mol": 91.6}

{"substituent": "tert-butyl", "molecule": "CC(=O)OCS(=O)(=O)NCC(C)(C)C", "product": "CC(=O)OCS(=O)(=O)[N]CC(C)(C)C + [H]", "bond_dissociation_enthalpy_kcal_per_mol": 101.4}
{"substituent": "aminomethyl", "molecule": "CC(=O)OCS(=O)(=O)NCCN", "product": "CC(=O)OCS(=O)(=O)[N]CCN + [H]", "bond_dissociation_enthalpy_kcal_per_mol": 102.4}
{"substituent": "vinyl", "molecule": "C=CCNS(=O)(=O)COC(C)=O", "product": "C=CC[N]S(=O)(=O)COC(C)=O + [H]", "bond_dissociation_enthalpy_kcal_per_mol": 103.9}
{"substituent": "benzyl", "molecule": "CC(=O)OCS(=O)(=O)NCCc1ccccc1", "product": "CC(=O)OCS(=O)(=O)[N]CCc1ccccc1 + [H]", "bond_dissociation_enthalpy_kcal_per_mol": 104.9}
{"substituent": "amino", "molecule": "CC(=O)OCS(=O)(=O)NCN", "product": "CC(=O)OCS(=O)(=O)[N]CN + [H]", "bond_dissociation_enthalpy_kcal_per_mol": 105.4}
{"substituent": "ethynyl", "molecule": "C#CCNS(=O)(=O)COC(C)=O", "product": "C#CC[N]S(=O)(=O)COC(C)=O + [H]", "bond_dissociation_enthalpy_kcal_per_mol": 105.5}
{"substituent": "methoxy", "molecule": "COCNS(=O)(=O)COC(C)=O", "product": "COC[N]S(=O)(=O)COC(C)=O + [H]", "bond_dissociation_enthalpy_kcal_per_mol": 106.8}
{"substituent": "fluoro", "molecule": "CC(=O)OCS(=O)(=O)NCF", "product": "CC(=O)OCS(=O)(=O)[N]CF + [H]", "bond_dissociation_enthalpy_kcal_per_mol": 108.3}